Bonds broken and formed, computed (isolated molecules, 298.15 K, bond dissociation enthalpies in kJ/mol, from a machine-learned potential, ±2 kJ/mol):

CC(=O)OCOc1cccc(Cl)c1 + hydrogen bromide (Br) → Clc1cccc(OCBr)c1 + acetic acid (CC(=O)O)
Broken: C-O in CC(=O)OCOc1cccc(Cl)c1 375.2, Br-H in hydrogen bromide (Br) 364.7
Formed: C-Br in Clc1cccc(OCBr)c1 285.4, O-H in acetic acid (CC(=O)O) 457.3
ΔH = 739.9 - 742.7 = -2.8 kJ/mol